# Bond lengths and angles (calculated, gas phase, atoms numbered as in the SMILES, hydrogens last)

## COc1oncc1CO

bond,length (Å)
C1-O2,1.433
O2-C3,1.326
C3:O4,1.334
O4:N5,1.416
N5:C6,1.307
C6:C7,1.419
C7-C8,1.488
C8-O9,1.424
C7:C3,1.363

angle,value (degrees)
C1-O2-C3,116.2
O2-C3-O4,118.8
O2-C3-C7,129.4
O4-C3-C7,111.8
C3-O4-N5,108.1
O4-N5-C6,104.6
N5-C6-C7,113.6
C6-C7-C8,129.7
C6-C7-C3,101.8
C8-C7-C3,128.4
C7-C8-O9,112.8

## CC(=O)C[C@@H]1N[C@@H]1CC(C)=O

bond,length (Å)
C1-C2,1.502
C2=O3,1.214
C2-C4,1.515
C4-C5,1.501
C5-N6,1.472
N6-C7,1.472
C7-C8,1.512
C8-C9,1.515
C9-C10,1.504
C9=O11,1.214
C7-C5,1.480

angle,value (degrees)
C1-C2-O3,122.3
C1-C2-C4,116.4
O3-C2-C4,121.3
C2-C4-C5,112.4
C4-C5-N6,116.6
C4-C5-C7,122.0
N6-C5-C7,59.8
C5-N6-C7,60.4
N6-C7-C8,115.8
N6-C7-C5,59.8
C8-C7-C5,121.9
C7-C8-C9,112.2
C8-C9-C10,117.2
C8-C9-O11,120.8

## CC(=O)C[C@@H]1N[C@H]1CC(C)=O

bond,length (Å)
C1-C2,1.502
C2=O3,1.215
C2-C4,1.512
C4-C5,1.516
C5-N6,1.468
N6-C7,1.470
C7-C8,1.497
C8-C9,1.514
C9-C10,1.506
C9=O11,1.213
C7-C5,1.476

angle,value (degrees)
C1-C2-O3,122.5
C1-C2-C4,117.1
O3-C2-C4,120.3
C2-C4-C5,110.7
C4-C5-N6,121.0
C4-C5-C7,122.2
N6-C5-C7,59.9
C5-N6-C7,60.3
N6-C7-C8,116.9
N6-C7-C5,59.8
C8-C7-C5,120.6
C7-C8-C9,112.3
C8-C9-C10,116.5
C8-C9-O11,121.6

## NC[C@H]1CC[C@H](c2ccco2)CC1

bond,length (Å)
N1-C2,1.458
C2-C3,1.528
C3-C4,1.526
C4-C5,1.524
C5-C6,1.532
C6-C7,1.487
C7:C8,1.357
C8:C9,1.434
C9:C10,1.353
C10:O11,1.362
C6-C12,1.532
C12-C13,1.525
C13-C3,1.525
O11:C7,1.366

angle,value (degrees)
N1-C2-C3,116.9
C2-C3-C4,110.4
C2-C3-C13,112.5
C4-C3-C13,109.7
C3-C4-C5,112.1
C4-C5-C6,111.3
C5-C6-C7,111.7
C5-C6-C12,110.2
C7-C6-C12,111.7
C6-C7-C8,133.6
C6-C7-O11,116.6
C8-C7-O11,109.8
C7-C8-C9,106.6
C8-C9-C10,105.9

## NNc1cc(C(=O)O)c2ncccc2c1[N+](=O)[O-]

bond,length (Å)
N1-N2,1.398
N2-C3,1.354
C3:C4,1.427
C4:C5,1.359
C5-C6,1.520
C6=O7,1.203
C6-O8,1.325
C5:C9,1.434
C9:N10,1.356
N10:C11,1.316
C11:C12,1.400
C12:C13,1.372
C13:C14,1.416
C14:C15,1.433
C15-N16,1.444
N16=O17,1.237
N16-O18,1.223
C15:C3,1.400
C14:C9,1.417

angle,value (degrees)
N1-N2-C3,120.4
N2-C3-C4,118.4
N2-C3-C15,124.0
C4-C3-C15,117.6
C3-C4-C5,122.6
C4-C5-C6,115.6
C4-C5-C9,119.9
C6-C5-C9,124.5
C5-C6-O7,120.6
C5-C6-O8,117.1
O7-C6-O8,122.3
C5-C9-N10,118.0
C5-C9-C14,119.5
N10-C9-C14,122.5

## O=C(COC(F)(F)F)N[C@@H]1CCC[C@@H](OCCOCCO)CC1

bond,length (Å)
O1=C2,1.219
C2-C3,1.519
C3-O4,1.439
O4-C5,1.341
C5-F6,1.339
C5-F7,1.320
C5-F8,1.334
C2-N9,1.343
N9-C10,1.459
C10-C11,1.531
C11-C12,1.530
C12-C13,1.530
C13-C14,1.521
C14-O15,1.428
O15-C16,1.413
C16-C17,1.514
C17-O18,1.411
O18-C19,1.420
C19-C20,1.511
C20-O21,1.412
C14-C22,1.525
C22-C23,1.528
C23-C10,1.528

angle,value (degrees)
O1-C2-C3,118.5
O1-C2-N9,124.9
C3-C2-N9,116.5
C2-C3-O4,113.5
C3-O4-C5,115.2
O4-C5-F6,112.4
O4-C5-F7,108.2
O4-C5-F8,112.6
F6-C5-F7,108.4
F6-C5-F8,106.7
F7-C5-F8,108.6
C2-N9-C10,121.8
N9-C10-C11,109.5
N9-C10-C23,109.6